Calculated isomers of C15H15N3O2S2 (isolated molecules, 298.15 K, ±4 kJ/mol):

isomer	relative enthalpy (kJ/mol)
O=C(Oc1cc(NC#CC2CCCCC2)ns1)c1cnsc1	119.3
O=S(=O)(c1ccccc1)c1nncc2c1[C@H]1NCC[C@H]1SC2	101.7
CCOc1cc([C@](C#N)(NC(C)=O)Sc2ccccc2)ns1	0.0